Electron affinities of radicals (calculated, gas phase, 298.15 K, ±0.02 eV)

radical,anion,electron affinity (eV)
CN(C[N+](=O)[O-])C(=O)[CH]C(C)(C)C,CN(C[N+](=O)[O-])C(=O)[CH-]C(C)(C)C,2.167
CN(C[N+](=O)[O-])C(=O)[CH]C(N)=O,CN(C[N+](=O)[O-])C(=O)[CH-]C(N)=O,3.047
CN(C[N+](=O)[O-])C(=O)[CH]C=O,CN(C[N+](=O)[O-])C(=O)[CH-]C=O,3.178
CN(C[N+](=O)[O-])C(=O)CC([NH])=O,CN(C[N+](=O)[O-])C(=O)CC([NH-])=O,3.635